Calculated isomers (gas phase, 298.15 K, ±0.5 kcal/mol)

C12H19F2N4O2P:

isomer,relative enthalpy (kcal/mol)
CC[C@H]1[C@H](Oc2ncnc(C(F)F)n2)COCN1P(C)C,0.0
CC[C@H]1[C@@H](Oc2ncnc(C(F)F)n2)COCN1P(C)C,0.8

C10H17NO2Si:

isomer,relative enthalpy (kcal/mol)
CC(=O)c1[nH]cc([Si](C)(C)C)c1CO,0.0
C[Si](C)(C)C(O)(O)Cc1ccncc1,4.8
C[Si](C)(C)CNC(=O)Cc1ccco1,7.1
C=C[C@H](CC#N)OC(=O)C[Si](C)(C)C,9.5
C[Si](C)(C)CN(C=O)Cc1ccco1,16.7
COc1ccc([SiH2]OCN(C)C)cc1,24.4